Conformers (computed, isolated molecules, atoms numbered as in the SMILES, hydrogens last, machine-learned potential, ±0.004 eV):

CO/C(CP(C)C)=N\CCN:

| conformer | shape | ΔE (eV) |
| --- | --- | --- |
| 1 | C1-O2-C3-C4 9°; O2-C3-C4-P5 78°; C3-C4-P5-C6 169°; C3-N8-C9-C10 -175°; N8-C9-C10-N11 61° | 0.000 |
| 2 | C1-O2-C3-C4 -19°; O2-C3-C4-P5 -90°; C3-C4-P5-C6 33°; C3-N8-C9-C10 -175°; N8-C9-C10-N11 62° | 0.045 |
| 3 | C1-O2-C3-C4 -10°; O2-C3-C4-P5 -78°; C3-C4-P5-C6 -71°; C3-N8-C9-C10 -108°; N8-C9-C10-N11 64° | 0.051 |
| 4 | C1-O2-C3-C4 3°; O2-C3-C4-P5 -179°; C3-C4-P5-C6 -175°; C3-N8-C9-C10 169°; N8-C9-C10-N11 59° | 0.059 |
| 5 | C1-O2-C3-C4 -9°; O2-C3-C4-P5 -78°; C3-C4-P5-C6 -70°; C3-N8-C9-C10 178°; N8-C9-C10-N11 180° | 0.070 |

CO/C(CP(C)C)=N\C[Si](C)(C)C:

| conformer | shape | ΔE (eV) |
| --- | --- | --- |
| 1 | C1-O2-C3-C4 -9°; O2-C3-C4-P5 -79°; C3-C4-P5-C6 -178°; C3-N8-C9-Si10 95°; N8-C9-Si10-C11 -58° | 0.000 |
| 2 | C1-O2-C3-C4 -15°; O2-C3-C4-P5 -76°; C3-C4-P5-C6 -173°; C3-N8-C9-Si10 -94°; N8-C9-Si10-C11 59° | 0.018 |
| 3 | C1-O2-C3-C4 -2°; O2-C3-C4-P5 168°; C3-C4-P5-C6 77°; C3-N8-C9-Si10 -96°; N8-C9-Si10-C11 59° | 0.052 |
| 4 | C1-O2-C3-C4 6°; O2-C3-C4-P5 -171°; C3-C4-P5-C6 -175°; C3-N8-C9-Si10 -94°; N8-C9-Si10-C11 57° | 0.064 |